Conformers, calculated (isolated molecules, atoms numbered as in the SMILES, hydrogens last, ±0.004 eV):

**C=C[C@H](CC)N/C=C/c1ccco1**

conformer: shape | ΔE (eV)
1: C1-C2-C3-C4 -108°; C2-C3-C4-C5 64°; C2-C3-N6-C7 -79°; C3-N6-C7-C8 13°; C7-C8-C9-C10 179° | 0.000
2: C1-C2-C3-C4 139°; C2-C3-C4-C5 -64°; C2-C3-N6-C7 -166°; C3-N6-C7-C8 15°; C7-C8-C9-C10 -180° | 0.023
3: C1-C2-C3-C4 -118°; C2-C3-C4-C5 65°; C2-C3-N6-C7 -64°; C3-N6-C7-C8 -152°; C7-C8-C9-C10 180° | 0.027
4: C1-C2-C3-C4 -111°; C2-C3-C4-C5 71°; C2-C3-N6-C7 -167°; C3-N6-C7-C8 12°; C7-C8-C9-C10 -180° | 0.043
5: C1-C2-C3-C4 -123°; C2-C3-C4-C5 173°; C2-C3-N6-C7 -68°; C3-N6-C7-C8 151°; C7-C8-C9-C10 179° | 0.047

**C=C[C@H](CC)N/C=C\c1ccco1**

1: C1-C2-C3-C4 -118°; C2-C3-C4-C5 65°; C2-C3-N6-C7 -63°; C3-N6-C7-C8 -157°; C7-C8-C9-C10 180° | 0.000
2: C1-C2-C3-C4 135°; C2-C3-C4-C5 -66°; C2-C3-N6-C7 -164°; C3-N6-C7-C8 -152°; C7-C8-C9-C10 180° | 0.003
3: C1-C2-C3-C4 -122°; C2-C3-C4-C5 62°; C2-C3-N6-C7 -66°; C3-N6-C7-C8 158°; C7-C8-C9-C10 -179° | 0.014
4: C1-C2-C3-C4 -121°; C2-C3-C4-C5 174°; C2-C3-N6-C7 -70°; C3-N6-C7-C8 158°; C7-C8-C9-C10 -180° | 0.016
5: C1-C2-C3-C4 -112°; C2-C3-C4-C5 -59°; C2-C3-N6-C7 -62°; C3-N6-C7-C8 -157°; C7-C8-C9-C10 -180° | 0.040

**CC(C)c1ccc(/N=N/c2ccn(CCO)n2)c2cnccc12**

1: C1-C2-C4-C5 23°; C6-C7-N8-N9 -5°; N8-N9-C10-C11 -1°; C12-N13-C14-C15 -135°; N13-C14-C15-O16 -72°; hydrogen bond O16-H···N17 2.06 Å | 0.000
2: C1-C2-C4-C5 23°; C6-C7-N8-N9 2°; N8-N9-C10-C11 1°; C12-N13-C14-C15 130°; N13-C14-C15-O16 72°; hydrogen bond O16-H···N17 2.06 Å | 0.001
3: C1-C2-C4-C5 -116°; C6-C7-N8-N9 13°; N8-N9-C10-C11 1°; C12-N13-C14-C15 -134°; N13-C14-C15-O16 -72°; hydrogen bond O16-H···N17 2.06 Å | 0.084
4: C1-C2-C4-C5 -116°; C6-C7-N8-N9 -13°; N8-N9-C10-C11 -2°; C12-N13-C14-C15 -133°; N13-C14-C15-O16 -72°; hydrogen bond O16-H···N17 2.07 Å | 0.084
5: C1-C2-C4-C5 21°; C6-C7-N8-N9 -24°; N8-N9-C10-C11 165°; C12-N13-C14-C15 -142°; N13-C14-C15-O16 -72°; hydrogen bond O16-H···N17 2.06 Å | 0.105

**CC(C)c1ccc(/N=N\c2ccn(CCO)n2)c2cnccc12**

1: C1-C2-C4-C5 26°; C6-C7-N8-N9 -119°; N8-N9-C10-C11 -153°; C12-N13-C14-C15 133°; N13-C14-C15-O16 75°; hydrogen bond O16-H···N17 2.14 Å | 0.000
2: C1-C2-C4-C5 103°; C6-C7-N8-N9 -71°; N8-N9-C10-C11 143°; C12-N13-C14-C15 -111°; N13-C14-C15-O16 179° | 0.169
3: C1-C2-C4-C5 -22°; C6-C7-N8-N9 -74°; N8-N9-C10-C11 -23°; C12-N13-C14-C15 -96°; N13-C14-C15-O16 68° | 0.180

**C=C[C@H](C[C@@H](C=C)S(C)(=O)=O)C(=C)C**

1: C1-C2-C3-C4 -121°; C2-C3-C4-C5 66°; C3-C4-C5-C6 69°; C4-C5-C6-C7 -122°; C4-C5-S8-C9 177° | 0.000
2: C1-C2-C3-C4 -120°; C2-C3-C4-C5 -177°; C3-C4-C5-C6 172°; C4-C5-C6-C7 -121°; C4-C5-S8-C9 -174° | 0.024
3: C1-C2-C3-C4 15°; C2-C3-C4-C5 68°; C3-C4-C5-C6 75°; C4-C5-C6-C7 -120°; C4-C5-S8-C9 175° | 0.057
4: C1-C2-C3-C4 -120°; C2-C3-C4-C5 -179°; C3-C4-C5-C6 161°; C4-C5-C6-C7 9°; C4-C5-S8-C9 -64° | 0.082
5: C1-C2-C3-C4 -117°; C2-C3-C4-C5 67°; C3-C4-C5-C6 68°; C4-C5-C6-C7 -127°; C4-C5-S8-C9 64° | 0.107

**C=C[C@@H](C[C@@H](C=C)C(=C)C)S(C)(=O)=O**

1: C1-C2-C3-C4 122°; C2-C3-C4-C5 -70°; C3-C4-C5-C6 177°; C4-C5-C6-C7 5°; C4-C5-C8-C9 125° | 0.000
2: C1-C2-C3-C4 121°; C2-C3-C4-C5 -72°; C3-C4-C5-C6 178°; C4-C5-C6-C7 -119°; C4-C5-C8-C9 123° | 0.019
3: C1-C2-C3-C4 -5°; C2-C3-C4-C5 -77°; C3-C4-C5-C6 171°; C4-C5-C6-C7 -121°; C4-C5-C8-C9 -20° | 0.074
4: C1-C2-C3-C4 139°; C2-C3-C4-C5 -68°; C3-C4-C5-C6 177°; C4-C5-C6-C7 6°; C4-C5-C8-C9 123° | 0.085
5: C1-C2-C3-C4 -8°; C2-C3-C4-C5 -166°; C3-C4-C5-C6 62°; C4-C5-C6-C7 -112°; C4-C5-C8-C9 -13° | 0.109